Conformers (calculated, isolated molecules, atoms numbered as in the SMILES, hydrogens last, machine-learned potential, ±0.1 kcal/mol)

**CO[C@@H]1C=C[C@@H](c2ccc([N+](=O)[O-])cc2)C=C1**

conformer	shape	energy above the lowest (kcal/mol)
1	C1-O2-C3-C4 63°; C5-C6-C7-C8 -117°; C9-C10-N11-O12 -1°	0.00
2	C1-O2-C3-C4 -158°; C5-C6-C7-C8 -115°; C9-C10-N11-O12 -180°	0.99
3	C1-O2-C3-C4 -158°; C5-C6-C7-C8 -114°; C9-C10-N11-O12 0°	0.99

**CO[C@@H]1C=C[C@@H](c2cccs2)C=C1**

conformer	shape	energy above the lowest (kcal/mol)
1	C1-O2-C3-C4 63°; C5-C6-C7-C8 -117°	0.00
2	C1-O2-C3-C4 63°; C5-C6-C7-C8 63°	0.54
3	C1-O2-C3-C4 -160°; C5-C6-C7-C8 -113°	1.06
4	C1-O2-C3-C4 -76°; C5-C6-C7-C8 60°	1.68

**COC1C=CCC=C1**

conformer	shape	energy above the lowest (kcal/mol)
1	C1-O2-C3-C4 -63°	0.00
2	C1-O2-C3-C4 159°	1.16

18
COC1C=CCC=C1 conformer 1, 0.00 kcal/mol
C -1.31 1.15 -1.49
O -1.69 -0.19 -1.22
C -0.85 -0.86 -0.29
C 0.55 -1.00 -0.81
C 1.64 -0.60 -0.15
C 1.59 0.03 1.21
C 0.19 0.19 1.73
C -0.89 -0.21 1.06
H -2.03 1.54 -2.19
H -0.31 1.20 -1.93
H -1.32 1.76 -0.58
H -1.30 -1.85 -0.22
H 0.64 -1.45 -1.79
H 2.61 -0.74 -0.59
H 2.08 1.00 1.18
H 2.18 -0.57 1.91
H 0.08 0.66 2.70
H -1.88 -0.06 1.49

18
COC1C=CCC=C1 conformer 2, 1.16 kcal/mol
C -0.66 -2.65 -0.75
O -0.95 -1.27 -0.84
C 0.17 -0.44 -0.54
C -0.10 0.89 -1.16
C -0.04 2.04 -0.50
C 0.28 2.14 0.96
C 0.44 0.80 1.61
C 0.39 -0.35 0.94
H -1.55 -3.19 -1.07
H 0.18 -2.92 -1.40
H -0.43 -2.95 0.28
H 1.05 -0.89 -1.02
H -0.35 0.87 -2.22
H -0.25 2.97 -1.02
H 1.19 2.73 1.09
H -0.50 2.71 1.47
H 0.61 0.79 2.68
H 0.52 -1.28 1.48